**Bond dissociation enthalpies of NC(=O)CNC(=O)C(N)C=O, calculated (gas phase, 298.15 K, ±0.02 eV)**

bond: radicals formed | bond dissociation enthalpy (eV)
C-N: [NH2] + NC(C=O)C(=O)NC[C]=O | 4.392
C-C: N[C]=O + [CH2]NC(=O)C(N)C=O | 3.542
C-N: [CH2]C(N)=O + [NH]C(=O)C(N)C=O | 4.309
C-N: [NH]CC(N)=O + NC([C]=O)C=O | 4.386
C-C: NC(=O)CN[C]=O + N[CH]C=O | 2.912
C-N: NC(=O)CNC(=O)[CH]C=O + [NH2] | 3.455
C-C: N[CH]C(=O)NCC(N)=O + [CH]=O | 3.121
N-H: [NH]C(=O)CNC(=O)C(N)C=O + [H] | 4.951
C-H: NC(=O)[CH]NC(=O)C(N)C=O + [H] | 3.729
N-H: NC(=O)C[N]C(=O)C(N)C=O + [H] | 4.885
C-H: N[C](C=O)C(=O)NCC(N)=O + [H] | 3.314
N-H: [NH]C(C=O)C(=O)NCC(N)=O + [H] | 4.446
C-H: NC(=O)CNC(=O)C(N)[C]=O + [H] | 4.050